## Bond lengths and angles, computed (isolated molecules, atoms numbered as in the SMILES, hydrogens last)

### CC(=O)c1cccc(C(=O)OCC(=O)O)c1

| bond | length (Å) |
| --- | --- |
| C1-C2 | 1.506 |
| C2=O3 | 1.214 |
| C2-C4 | 1.497 |
| C4:C5 | 1.398 |
| C5:C6 | 1.386 |
| C6:C7 | 1.392 |
| C7:C8 | 1.392 |
| C8-C9 | 1.483 |
| C9=O10 | 1.204 |
| C9-O11 | 1.352 |
| O11-C12 | 1.413 |
| C12-C13 | 1.512 |
| C13=O14 | 1.197 |
| C13-O15 | 1.345 |
| C8:C16 | 1.394 |
| C16:C4 | 1.390 |
| C1-H17 | 1.085 |
| C1-H18 | 1.090 |
| C1-H19 | 1.090 |
| C5-H20 | 1.081 |
| C6-H21 | 1.080 |
| C7-H22 | 1.079 |
| C12-H23 | 1.087 |
| C12-H24 | 1.088 |
| O15-H25 | 0.965 |
| C16-H26 | 1.080 |

| angle | value (degrees) |
| --- | --- |
| C1-C2-O3 | 121.3 |
| C1-C2-C4 | 118.4 |
| O3-C2-C4 | 120.3 |
| C2-C4-C5 | 118.6 |
| C2-C4-C16 | 122.0 |
| C5-C4-C16 | 119.4 |
| C4-C5-C6 | 120.4 |
| C5-C6-C7 | 120.2 |
| C6-C7-C8 | 119.6 |
| C7-C8-C9 | 122.3 |
| C7-C8-C16 | 120.2 |
| C9-C8-C16 | 117.4 |
| C8-C9-O10 | 124.7 |
| C8-C9-O11 | 112.4 |

### CC(C)[C@@H]1CN1C#N

| bond | length (Å) |
| --- | --- |
| C1-C2 | 1.523 |
| C2-C3 | 1.524 |
| C2-C4 | 1.502 |
| C4-C5 | 1.476 |
| C5-N6 | 1.485 |
| N6-C7 | 1.350 |
| C7#N8 | 1.161 |
| N6-C4 | 1.483 |
| C1-H9 | 1.089 |
| C1-H10 | 1.091 |
| C1-H11 | 1.089 |
| C2-H12 | 1.093 |
| C3-H13 | 1.090 |
| C3-H14 | 1.089 |
| C3-H15 | 1.091 |
| C4-H16 | 1.085 |
| C5-H17 | 1.080 |
| C5-H18 | 1.080 |

| angle | value (degrees) |
| --- | --- |
| C1-C2-C3 | 111.7 |
| C1-C2-C4 | 110.2 |
| C3-C2-C4 | 109.7 |
| C2-C4-C5 | 122.1 |
| C2-C4-N6 | 115.4 |
| C5-C4-N6 | 60.2 |
| C4-C5-N6 | 60.1 |
| C5-N6-C7 | 115.4 |
| C5-N6-C4 | 59.6 |
| C7-N6-C4 | 115.9 |
| N6-C7-N8 | 177.0 |